Torsional energies of Nc1ccc([C@@H]2CS2)cc1, calculated (gas phase, the rest relaxed at each angle, atoms numbered as in the SMILES, hydrogens last, ±0.1 kcal/mol)

C4-C5-C6-C7 angle (degrees),torsional energy (kcal/mol)
-150,0.1
-120,0.3
-90,1.1
-60,1.5
-30,1.5
0,1.2
30,0.1
60,0.4
90,1.2
120,1.5
150,1.4
180,1.1